**Reaction thermochemistry (computed, gas phase, 298.15 K, machine-learned potential, ±0.7 kcal/mol)**

{"reaction": "CC(=O)Oc1nc(C(N)=O)cs1 + ClCl (chlorine) -> NC(=O)c1csc(OC(=O)CCl)n1 + Cl (hydrogen chloride)", "type": "chlorination of a saturated carbon", "reaction_enthalpy_kcal_per_mol": -21.4}
{"reaction": "CC(=O)Oc1nc(C(N)=O)cs1 + O (water) -> CC(=O)Oc1nc(C(=O)O)cs1 + N (ammonia)", "type": "hydrolysis of the C(=O)-N bond", "reaction_enthalpy_kcal_per_mol": 4.7}
{"reaction": "CC(=O)Oc1nc(C(N)=O)cs1 + O[N+](=O)[O-] (nitric acid) -> CC(=O)Oc1nc(C(N)=O)c([N+](=O)[O-])s1 + O (water)", "type": "nitration of the aromatic ring with nitric acid", "reaction_enthalpy_kcal_per_mol": -15.1}
{"reaction": "CC(=O)Oc1nc(C(N)=O)cs1 + O (water) -> CC(=O)O (acetic acid) + NC(=O)c1csc(O)n1", "type": "hydrolysis of the C(=O)-O bond", "reaction_enthalpy_kcal_per_mol": -6.1}
{"reaction": "CC(=O)Oc1nc(C)cs1 + ClCl (chlorine) -> Cc1csc(OC(=O)CCl)n1 + Cl (hydrogen chloride)", "type": "chlorination of a saturated carbon", "reaction_enthalpy_kcal_per_mol": -22.2}
{"reaction": "CC(=O)Oc1nc(C)cs1 + O[N+](=O)[O-] (nitric acid) -> CC(=O)Oc1nc(C)c([N+](=O)[O-])s1 + O (water)", "type": "nitration of the aromatic ring with nitric acid", "reaction_enthalpy_kcal_per_mol": -24.7}
{"reaction": "CC(=O)Oc1nc(C)cs1 + ClCl (chlorine) -> CC(=O)Oc1nc(CCl)cs1 + Cl (hydrogen chloride)", "type": "chlorination of a saturated carbon", "reaction_enthalpy_kcal_per_mol": -25.7}
{"reaction": "CC(=O)Oc1nc(C)cs1 + C (methane) -> CC (ethane) + Cc1csc(OC=O)n1", "type": "exchange of groups with methane", "reaction_enthalpy_kcal_per_mol": 10.1}
{"reaction": "CC(=O)Oc1nc(CN)cs1 + ClCl (chlorine) -> CC(=O)Oc1nc(C(N)Cl)cs1 + Cl (hydrogen chloride)", "type": "chlorination of a saturated carbon", "reaction_enthalpy_kcal_per_mol": -32.8}
{"reaction": "CC(=O)Oc1nc(CN)cs1 + ClCl (chlorine) -> NCc1csc(OC(=O)CCl)n1 + Cl (hydrogen chloride)", "type": "chlorination of a saturated carbon", "reaction_enthalpy_kcal_per_mol": -21.6}
{"reaction": "CC(=O)Oc1nc(CN)cs1 + ClCl (chlorine) -> CC(=O)Oc1nc(CN)c(Cl)s1 + Cl (hydrogen chloride)", "type": "chlorination of the aromatic ring", "reaction_enthalpy_kcal_per_mol": -24.1}
{"reaction": "CC(=O)Oc1nc(CN)cs1 + O (water) -> CC(=O)O (acetic acid) + NCc1csc(O)n1", "type": "hydrolysis of the C(=O)-O bond", "reaction_enthalpy_kcal_per_mol": -5.6}
{"reaction": "CC(=O)Oc1nc(CO)cs1 + ClCl (chlorine) -> O=C(CCl)Oc1nc(CO)cs1 + Cl (hydrogen chloride)", "type": "chlorination of a saturated carbon", "reaction_enthalpy_kcal_per_mol": -21.8}
{"reaction": "CC(=O)Oc1nc(CO)cs1 + C (methane) -> CC (ethane) + O=COc1nc(CO)cs1", "type": "exchange of groups with methane", "reaction_enthalpy_kcal_per_mol": 10.7}
{"reaction": "CC(=O)Oc1nc(CO)cs1 + ClCl (chlorine) -> CC(=O)Oc1nc(CO)c(Cl)s1 + Cl (hydrogen chloride)", "type": "chlorination of the aromatic ring", "reaction_enthalpy_kcal_per_mol": -24.3}
{"reaction": "CC(=O)Oc1nc(CO)cs1 -> CC(=O)Oc1nc(C=O)cs1 + [H][H] (hydrogen)", "type": "loss of hydrogen from the alcohol", "reaction_enthalpy_kcal_per_mol": 16.4}
{"reaction": "CC(=O)Oc1nc(Cc2ccccc2)cs1 + ClCl (chlorine) -> CC(=O)Oc1nc(Cc2cccc(Cl)c2)cs1 + Cl (hydrogen chloride)", "type": "chlorination of the aromatic ring", "reaction_enthalpy_kcal_per_mol": -28.2}
{"reaction": "CC(=O)Oc1nc(Cc2ccccc2)cs1 + ClCl (chlorine) -> O=C(CCl)Oc1nc(Cc2ccccc2)cs1 + Cl (hydrogen chloride)", "type": "chlorination of a saturated carbon", "reaction_enthalpy_kcal_per_mol": -20.6}
{"reaction": "CC(=O)Oc1nc(Cc2ccccc2)cs1 + O (water) -> CC(=O)O (acetic acid) + Oc1nc(Cc2ccccc2)cs1", "type": "hydrolysis of the C(=O)-O bond", "reaction_enthalpy_kcal_per_mol": -4.8}
{"reaction": "CC(=O)Oc1nc(Cc2ccccc2)cs1 + O[N+](=O)[O-] (nitric acid) -> CC(=O)Oc1nc(Cc2ccccc2)c([N+](=O)[O-])s1 + O (water)", "type": "nitration of the aromatic ring with nitric acid", "reaction_enthalpy_kcal_per_mol": -26.1}
{"reaction": "CC(=O)Oc1nc(N)cs1 + C (methane) -> CC (ethane) + Nc1csc(OC=O)n1", "type": "exchange of groups with methane", "reaction_enthalpy_kcal_per_mol": 10.2}
{"reaction": "CC(=O)Oc1nc(N)cs1 + ClCl (chlorine) -> Nc1csc(OC(=O)CCl)n1 + Cl (hydrogen chloride)", "type": "chlorination of a saturated carbon", "reaction_enthalpy_kcal_per_mol": -22.2}
{"reaction": "CC(=O)Oc1nc(N)cs1 + O[N+](=O)[O-] (nitric acid) -> CC(=O)Oc1nc(N)c([N+](=O)[O-])s1 + O (water)", "type": "nitration of the aromatic ring with nitric acid", "reaction_enthalpy_kcal_per_mol": -32.0}
{"reaction": "CC(=O)Oc1nc(N)cs1 + ClCl (chlorine) -> CC(=O)Oc1nc(N)c(Cl)s1 + Cl (hydrogen chloride)", "type": "chlorination of the aromatic ring", "reaction_enthalpy_kcal_per_mol": -25.5}
{"reaction": "CC(=O)Oc1nc(S)cs1 + C (methane) -> CC (ethane) + O=COc1nc(S)cs1", "type": "exchange of groups with methane", "reaction_enthalpy_kcal_per_mol": 10.4}
{"reaction": "CC(=O)Oc1nc(S)cs1 + ClCl (chlorine) -> CC(=O)Oc1nc(S)c(Cl)s1 + Cl (hydrogen chloride)", "type": "chlorination of the aromatic ring", "reaction_enthalpy_kcal_per_mol": -24.9}
{"reaction": "CC(=O)Oc1nc(S)cs1 + O[N+](=O)[O-] (nitric acid) -> CC(=O)Oc1nc(S)c([N+](=O)[O-])s1 + O (water)", "type": "nitration of the aromatic ring with nitric acid", "reaction_enthalpy_kcal_per_mol": -26.1}
{"reaction": "CC(=O)Oc1nc(S)cs1 + ClCl (chlorine) -> O=C(CCl)Oc1nc(S)cs1 + Cl (hydrogen chloride)", "type": "chlorination of a saturated carbon", "reaction_enthalpy_kcal_per_mol": -22.0}
{"reaction": "CC(=O)c1csc(Br)n1 + CN (methylamine) -> CN=C(C)c1csc(Br)n1 + O (water)", "type": "imine formation with methylamine", "reaction_enthalpy_kcal_per_mol": -1.1}
{"reaction": "CC(=O)c1csc(Br)n1 + ClCl (chlorine) -> O=C(CCl)c1csc(Br)n1 + Cl (hydrogen chloride)", "type": "chlorination of a saturated carbon", "reaction_enthalpy_kcal_per_mol": -23.9}
{"reaction": "CC(=O)c1csc(Br)n1 + C (methane) -> CC=O (acetaldehyde) + Cc1csc(Br)n1", "type": "exchange of groups with methane", "reaction_enthalpy_kcal_per_mol": 9.2}
{"reaction": "CC(=O)c1csc(Br)n1 + C (methane) -> CC (ethane) + O=Cc1csc(Br)n1", "type": "exchange of groups with methane", "reaction_enthalpy_kcal_per_mol": 10.7}
{"reaction": "CC(=O)c1csc(C#N)n1 + CO (methanol) -> COC(C)(O)c1csc(C#N)n1", "type": "addition of methanol to the carbonyl group", "reaction_enthalpy_kcal_per_mol": -7.9}
{"reaction": "CC(=O)c1csc(C#N)n1 + NO (hydroxylamine) -> CC(=NO)c1csc(C#N)n1 + O (water)", "type": "oxime formation", "reaction_enthalpy_kcal_per_mol": -11.1}
{"reaction": "CC(=O)c1csc(C#N)n1 + C#N (hydrogen cyanide) -> CC(O)(C#N)c1csc(C#N)n1", "type": "addition of hydrogen cyanide to the carbonyl group", "reaction_enthalpy_kcal_per_mol": -7.3}
{"reaction": "CC(=O)c1csc(C#N)n1 + C (methane) -> CC (ethane) + N#Cc1nc(C=O)cs1", "type": "exchange of groups with methane", "reaction_enthalpy_kcal_per_mol": 10.9}
{"reaction": "CC(=O)c1csc(C(C)=O)n1 + C#N (hydrogen cyanide) -> CC(=O)c1nc(C(C)(O)C#N)cs1", "type": "addition of hydrogen cyanide to the carbonyl group", "reaction_enthalpy_kcal_per_mol": -7.5}
{"reaction": "CC(=O)c1csc(C(C)=O)n1 + C#N (hydrogen cyanide) -> CC(=O)c1csc(C(C)(O)C#N)n1", "type": "addition of hydrogen cyanide to the carbonyl group", "reaction_enthalpy_kcal_per_mol": -6.7}
{"reaction": "CC(=O)c1csc(C(C)=O)n1 + CN (methylamine) -> CN=C(C)c1csc(C(C)=O)n1 + O (water)", "type": "imine formation with methylamine", "reaction_enthalpy_kcal_per_mol": -1.3}
{"reaction": "CC(=O)c1csc(C(C)=O)n1 + ClCl (chlorine) -> CC(=O)c1nc(C(=O)CCl)cs1 + Cl (hydrogen chloride)", "type": "chlorination of a saturated carbon", "reaction_enthalpy_kcal_per_mol": -23.7}
{"reaction": "CC(=O)c1csc(C(C)C)n1 + O (water) -> CC(C)c1nc(C(C)(O)O)cs1", "type": "hydration of the carbonyl group", "reaction_enthalpy_kcal_per_mol": -2.7}
{"reaction": "CC(=O)c1csc(C(C)C)n1 + CO (methanol) -> COC(C)(O)c1csc(C(C)C)n1", "type": "addition of methanol to the carbonyl group", "reaction_enthalpy_kcal_per_mol": -7.0}
{"reaction": "CC(=O)c1csc(C(C)C)n1 + C (methane) -> CC (ethane) + CC(C)c1nc(C=O)cs1", "type": "exchange of groups with methane", "reaction_enthalpy_kcal_per_mol": 10.4}
{"reaction": "CC(=O)c1csc(C(C)C)n1 + C (methane) -> CC=O (acetaldehyde) + Cc1csc(C(C)C)n1", "type": "exchange of groups with methane", "reaction_enthalpy_kcal_per_mol": 9.9}
{"reaction": "CC(=O)c1csc(C)n1 + O (water) -> Cc1nc(C(C)(O)O)cs1", "type": "hydration of the carbonyl group", "reaction_enthalpy_kcal_per_mol": -2.9}
{"reaction": "CC(=O)c1csc(C)n1 + ClCl (chlorine) -> CC(=O)c1nc(C)sc1Cl + Cl (hydrogen chloride)", "type": "chlorination of the aromatic ring", "reaction_enthalpy_kcal_per_mol": -22.2}
{"reaction": "CC(=O)c1csc(C)n1 + C#N (hydrogen cyanide) -> Cc1nc(C(C)(O)C#N)cs1", "type": "addition of hydrogen cyanide to the carbonyl group", "reaction_enthalpy_kcal_per_mol": -8.2}
{"reaction": "CC(=O)c1csc(C)n1 + C (methane) -> CC=O (acetaldehyde) + Cc1csc(C)n1", "type": "exchange of groups with methane", "reaction_enthalpy_kcal_per_mol": 9.8}